# Reaction enthalpies from bond strengths (calculated, gas phase, 298.15 K, bond dissociation enthalpies in kJ/mol, from a machine-learned potential, ±2 kJ/mol)

C=Cc1ccc(CC)cc1 + Cl -> C=Cc1ccc(CC)cc1Cl + [H][H]
Broken: C-H in C=Cc1ccc(CC)cc1 468.6, Cl-H in Cl 431.1
Formed: C-Cl in C=Cc1ccc(CC)cc1Cl 401.0, H-H in [H][H] 435.4
ΔH = 899.7 - 836.4 = 63.3 kJ/mol

C=Cc1ccc(CN)cc1 + [H][H] -> C=C + NCc1ccccc1
Broken: C-C in C=Cc1ccc(CN)cc1 485.3, H-H in [H][H] 435.4
Formed: C-H in C=C 462.1, C-H in NCc1ccccc1 471.9
ΔH = 920.7 - 934.0 = -13.3 kJ/mol

CC(=O)Cc1ccc(Br)cc1 + C -> CC(C)=O + Cc1ccc(Br)cc1
Broken: C-C in CC(=O)Cc1ccc(Br)cc1 296.2, C-H in C 438.0
Formed: C-C in CC(C)=O 352.2, C-H in Cc1ccc(Br)cc1 374.2
ΔH = 734.2 - 726.4 = 7.8 kJ/mol

CC(=O)Cc1ccc(CC#N)cc1 + Br -> N#CCBr + CC(=O)Cc1ccccc1
Broken: C-C in CC(=O)Cc1ccc(CC#N)cc1 400.0, Br-H in Br 364.7
Formed: C-Br in N#CCBr 242.7, C-H in CC(=O)Cc1ccccc1 472.3
ΔH = 764.7 - 715.0 = 49.7 kJ/mol